# Computed bond strengths (isolated molecules, 298.15 K, ±0.5 kcal/mol)

## C#Cc1ccc(CC)[nH]1

bond	radicals formed	bond dissociation enthalpy (kcal/mol)
C-C	C#Cc1ccc([CH2])[nH]1 + [CH3]	73.9
C-H	C#Cc1ccc([CH]C)[nH]1 + [H]	84.1
N-H	C#CC1=CC=C(CC)[N]1 + [H]	89.8
C-H	C#Cc1ccc(C[CH2])[nH]1 + [H]	101.2
C-C	C#Cc1cc[c][nH]1 + [CH2]C	110.1
C-H	C#Cc1c[c]c(CC)[nH]1 + [H]	119.5
C-H	[C]#Cc1ccc(CC)[nH]1 + [H]	119.7
C-H	C#Cc1[c]cc(CC)[nH]1 + [H]	119.9
C-C	[C]#C + CCc1cc[c][nH]1	148.2

## COC(CCl)(OC)C1CC1

bond	radicals formed	bond dissociation enthalpy (kcal/mol)
C-O	C[O] + CO[C](CCl)C1CC1	84.0
C-Cl	[CH2]C(OC)(OC)C1CC1 + [Cl]	84.7
C-O	[CH3] + COC([O])(CCl)C1CC1	85.0
C-C	CO[C](OC)C1CC1 + [CH2]Cl	85.4
C-C	CO[C](CCl)OC + [CH]1CC1	94.4
C-H	[CH2]OC(CCl)(OC)C1CC1 + [H]	97.3
C-H	COC([CH]Cl)(OC)C1CC1 + [H]	98.0
C-H	COC(CCl)(OC)[C]1CC1 + [H]	108.5
C-H	COC(CCl)(OC)C1[CH]C1 + [H]	108.9

## C#CC1CCCC(O)O1

bond	radicals formed	bond dissociation enthalpy (kcal/mol)
C-H	C#C[C]1CCCC(O)O1 + [H]	85.7
C-H	C#CC1CCC[C](O)O1 + [H]	94.6
C-H	C#CC1C[CH]CC(O)O1 + [H]	99.6
C-O	C#CC1CCC[CH]O1 + [OH]	100.1
C-H	C#CC1CC[CH]C(O)O1 + [H]	101.3
C-H	C#CC1[CH]CCC(O)O1 + [H]	101.4
O-H	C#CC1CCCC([O])O1 + [H]	106.1
C-C	[C]#C + OC1CCC[CH]O1	120.5
C-H	[C]#CC1CCCC(O)O1 + [H]	133.4